**Electron affinities of radicals, calculated (gas phase, 298.15 K, from a machine-learned potential, ±0.5 kcal/mol)**

radical	anion	electron affinity (kcal/mol)
COCC(C)CC[NH]	COCC(C)CC[NH-]	20.4
CC(N)(C#N)CC[NH]	CC(N)(C#N)CC[NH-]	33.3
CC([CH]C=O)C1CC1	CC([CH-]C=O)C1CC1	41.9
CC([NH])(C#N)CCN	CC([NH-])(C#N)CCN	44.1
COCC=C[CH]C(C)=O	COCC=C[CH-]C(C)=O	45.6
[CH2]C(=O)CC=CCOC	[CH2-]C(=O)CC=CCOC	47.9
CS(=O)[CH]C(=O)N=[N+]=[N-]	CS(=O)[CH-]C(=O)N=[N+]=[N-]	69.9
COC(=O)[CH]S(N)(=O)=O	COC(=O)[CH-]S(N)(=O)=O	71.5
COC(=O)CS([NH])(=O)=O	COC(=O)CS([NH-])(=O)=O	81.0